Bond strengths (computed, isolated molecules, 298.15 K, ±0.5 kcal/mol)

NCC(O)C(=O)OCC1CC1

| bond | radicals formed | bond dissociation enthalpy (kcal/mol) |
| --- | --- | --- |
| C-C | [CH2]N + O=C([CH]O)OCC1CC1 | 70.0 |
| C-H | NC[C](O)C(=O)OCC1CC1 + [H] (hydrogen atom) | 84.3 |
| C-O | NCC(O)C([O])=O + [CH2]C1CC1 | 87.5 |
| C-N | [NH2] (amino radical) + [CH2]C(O)C(=O)OCC1CC1 | 87.9 |
| C-C | NC[CH]O + O=[C]OCC1CC1 | 88.0 |
| C-O | NC[CH]C(=O)OCC1CC1 + [OH] (hydroxyl radical) | 92.2 |
| C-H | N[CH]C(O)C(=O)OCC1CC1 + [H] (hydrogen atom) | 94.6 |
| C-H | NCC(O)C(=O)O[CH]C1CC1 + [H] (hydrogen atom) | 96.4 |
| C-C | [CH2]OC(=O)C(O)CN + [CH]1CC1 | 99.2 |
| C-O | NCC(O)[C]=O + [O]CC1CC1 | 101.1 |
| N-H | [NH]CC(O)C(=O)OCC1CC1 + [H] (hydrogen atom) | 101.1 |
| C-H | NCC(O)C(=O)OC[C]1CC1 + [H] (hydrogen atom) | 107.9 |
| C-H | NCC(O)C(=O)OCC1[CH]C1 + [H] (hydrogen atom) | 108.9 |
| O-H | NCC([O])C(=O)OCC1CC1 + [H] (hydrogen atom) | 109.4 |

NCC(O)C(=O)OCC=O

| bond | radicals formed | bond dissociation enthalpy (kcal/mol) |
| --- | --- | --- |
| C-C | [CH2]N + O=CCOC(=O)[CH]O | 71.2 |
| C-O | NCC(O)C([O])=O + [CH2]C=O | 81.2 |
| C-C | [CH2]OC(=O)C(O)CN + [CH]=O (formyl radical) | 82.0 |
| C-H | NC[C](O)C(=O)OCC=O + [H] (hydrogen atom) | 85.4 |
| C-N | [NH2] (amino radical) + [CH2]C(O)C(=O)OCC=O | 89.4 |
| C-H | NCC(O)C(=O)OC[C]=O + [H] (hydrogen atom) | 90.9 |
| C-C | NC[CH]O + O=[C]OCC=O | 91.0 |
| C-H | NCC(O)C(=O)O[CH]C=O + [H] (hydrogen atom) | 91.6 |
| C-O | NC[CH]C(=O)OCC=O + [OH] (hydroxyl radical) | 91.9 |
| C-H | N[CH]C(O)C(=O)OCC=O + [H] (hydrogen atom) | 93.4 |
| C-O | NCC(O)[C]=O + [O]CC=O | 102.0 |
| N-H | [NH]CC(O)C(=O)OCC=O + [H] (hydrogen atom) | 102.3 |
| O-H | NCC([O])C(=O)OCC=O + [H] (hydrogen atom) | 109.9 |

NCC(O)C(=O)OCCO

| bond | radicals formed | bond dissociation enthalpy (kcal/mol) |
| --- | --- | --- |
| C-C | [CH2]N + O=C([CH]O)OCCO | 73.9 |
| C-H | NC[C](O)C(=O)OCCO + [H] (hydrogen atom) | 87.4 |
| C-C | [CH2]OC(=O)C(O)CN + [CH2]O | 91.5 |
| C-N | [NH2] (amino radical) + [CH2]C(O)C(=O)OCCO | 92.4 |
| C-C | NC[CH]O + O=[C]OCCO | 92.5 |
| C-H | NCC(O)C(=O)OC[CH]O + [H] (hydrogen atom) | 94.3 |
| C-O | NCC(O)C([O])=O + [CH2]CO | 94.7 |
| C-H | N[CH]C(O)C(=O)OCCO + [H] (hydrogen atom) | 95.0 |
| C-O | NC[CH]C(=O)OCCO + [OH] (hydroxyl radical) | 96.5 |
| C-O | [CH2]COC(=O)C(O)CN + [OH] (hydroxyl radical) | 100.0 |
| N-H | [NH]CC(O)C(=O)OCCO + [H] (hydrogen atom) | 102.5 |
| C-H | NCC(O)C(=O)O[CH]CO + [H] (hydrogen atom) | 104.1 |
| C-O | NCC(O)[C]=O + [O]CCO | 105.0 |
| O-H | NCC(O)C(=O)OCC[O] + [H] (hydrogen atom) | 110.7 |
| O-H | NCC([O])C(=O)OCCO + [H] (hydrogen atom) | 111.5 |

NCC(O)C(=O)OCCl

| bond | radicals formed | bond dissociation enthalpy (kcal/mol) |
| --- | --- | --- |
| C-C | [CH2]N + O=C([CH]O)OCCl | 70.2 |
| C-Cl | [CH2]OC(=O)C(O)CN + [Cl] (chlorine atom) | 82.8 |
| C-O | NCC(O)C([O])=O + [CH2]Cl | 86.6 |
| C-H | NC[C](O)C(=O)OCCl + [H] (hydrogen atom) | 87.3 |
| C-N | [NH2] (amino radical) + [CH2]C(O)C(=O)OCCl | 88.9 |
| C-C | NC[CH]O + O=[C]OCCl | 89.4 |
| C-O | NC[CH]C(=O)OCCl + [OH] (hydroxyl radical) | 91.7 |
| C-H | N[CH]C(O)C(=O)OCCl + [H] (hydrogen atom) | 92.8 |
| C-O | NCC(O)[C]=O + [O]CCl | 97.7 |
| C-H | NCC(O)C(=O)O[CH]Cl + [H] (hydrogen atom) | 100.2 |
| N-H | [NH]CC(O)C(=O)OCCl + [H] (hydrogen atom) | 102.4 |
| O-H | NCC([O])C(=O)OCCl + [H] (hydrogen atom) | 109.5 |